Calculated enthalpies of homolysis of COC(=O)C1CCCCC1OC (gas phase, 298.15 K, ±0.02 eV)

| bond | radicals formed | enthalpy of homolysis (eV) |
| --- | --- | --- |
| C-O | methyl radical, [CH3] + COC1CCCCC1C([O])=O | 3.801 |
| C-O | methoxy radical, C[O] + COC1CCCCC1[C]=O | 4.367 |
| C-C | CO[C]=O + COC1[CH]CCCC1 | 4.066 |
| C-O | COC(=O)C1[CH]CCCC1 + methoxy radical, C[O] | 3.801 |
| C-O | COC(=O)C1CCCCC1[O] + methyl radical, [CH3] | 3.666 |
| C-H | [CH2]OC(=O)C1CCCCC1OC + hydrogen atom, [H] | 4.310 |
| C-H | COC(=O)[C]1CCCCC1OC + hydrogen atom, [H] | 4.001 |
| C-H | COC(=O)C1[CH]CCCC1OC + hydrogen atom, [H] | 4.334 |
| C-H | COC(=O)C1C[CH]CCC1OC + hydrogen atom, [H] | 4.309 |
| C-H | COC(=O)C1CC[CH]CC1OC + hydrogen atom, [H] | 4.302 |
| C-H | COC(=O)C1CCC[CH]C1OC + hydrogen atom, [H] | 4.330 |
| C-H | CO[C]1CCCCC1C(=O)OC + hydrogen atom, [H] | 4.184 |
| C-H | [CH2]OC1CCCCC1C(=O)OC + hydrogen atom, [H] | 4.150 |